Computed proton affinities of CC(O)C(O)C1CO1 (isolated molecules, 298.15 K, machine-learned potential, ±1.9 kJ/mol)

ion formed	atom	proton affinity (kJ/mol)
CC([OH2+])C(O)C1CO1	O	852
CC(O)C(O)C1C[OH+]1	O	851
CC(O)C([OH2+])C1CO1	O	825